Distorted molecules, calculated positions (Å), displacements from the relaxed shape (Å), forces (meV/Å, ±9) and work on the way back, half of force times distance (meV). Atoms in the order of the SMILES, hydrogens last

**Nc1ccc(C=C=O)cc1**

Positions:
N1 1.270 -2.608 -1.058
C2 0.753 -1.399 -0.464
C3 -0.518 -0.814 -1.240
C4 -0.849 0.377 -0.638
C5 -0.326 0.828 0.429
C6 -0.849 2.237 1.098
C7 -1.701 2.820 0.564
O8 -2.723 3.452 0.158
C9 0.807 0.494 0.915
C10 1.355 -0.804 0.525
H11 0.378 -3.170 -1.534
H12 1.710 -3.247 -0.346
H13 -0.890 -1.325 -1.957
H14 -1.855 0.843 -1.131
H15 -0.166 2.720 1.831
H16 1.308 0.756 1.859
H17 2.182 -1.358 1.031

Displacements:
N1 0.091 0.056 0.004
C2 0.077 0.071 0.067
C3 -0.080 0.037 -0.138
C4 0.051 0.014 -0.019
C5 -0.060 -0.174 -0.021
C6 -0.119 -0.049 0.110
C7 0.081 -0.110 0.038
O8 -0.011 -0.040 0.047
C9 -0.041 0.114 -0.100
C10 0.042 0.032 -0.009
H11 -0.107 0.060 -0.011
H12 0.006 -0.035 0.055
H13 0.053 -0.002 -0.022
H14 -0.089 0.028 -0.047
H15 0.042 -0.045 0.028
H16 -0.051 -0.095 0.014
H17 0.000 -0.063 0.044

Forces:
N1 -2933 -2111 -272
C2 -3814 -2632 -6107
C3 7284 2615 8487
C4 -7671 -2811 -8643
C5 -1224 8633 5396
C6 11113 -8142 4692
C7 -15493 10216 -6934
O8 5252 -3264 1517
C9 6243 -5323 3772
C10 1030 2182 2202
H11 3278 1687 1749
H12 -738 903 -1050
H13 -2624 -2858 -4766
H14 2436 -624 1474
H15 -773 -627 -593
H16 -760 1079 -583
H17 -607 1075 -341

Work:
N1 193
C2 445
C3 829
C4 133
C5 771
C6 204
C7 1321
O8 -72
C9 620
C10 -47
H11 134
H12 47
H13 14
H14 152
H15 10
H16 36
H17 41

Sum of the work: 4832 meV. Energy above the relaxed shape: 4985 meV

**C[C@@H](O)[C@H](O)CP(C)C**

Positions:
C1 -1.213 0.321 -2.515
C2 -0.587 -0.956 -2.007
O3 0.145 -1.517 -3.083
C4 0.344 -0.740 -0.822
O5 0.932 -2.014 -0.579
C6 -0.367 -0.222 0.420
P7 0.796 -0.049 1.843
C8 -0.402 0.420 3.148
C9 1.318 1.618 1.733
H10 -1.747 0.110 -3.440
H11 -0.445 1.064 -2.727
H12 -1.920 0.733 -1.798
H13 -1.367 -1.657 -1.684
H14 0.682 -2.223 -2.709
H15 1.119 -0.031 -1.139
H16 1.433 -1.963 0.241
H17 -0.850 0.738 0.219
H18 -1.139 -0.943 0.707
H19 0.140 0.726 4.043
H20 -1.019 -0.440 3.406
H21 -1.046 1.239 2.827
H22 2.130 1.920 2.303
H23 2.143 1.538 0.585
H24 0.730 2.346 1.297

Displacements:
C1 0.000 0.000 0.000
C2 0.000 0.000 0.000
O3 0.000 0.000 0.000
C4 0.000 0.000 0.000
O5 0.000 0.000 0.000
C6 0.000 0.000 0.000
P7 0.000 0.000 0.000
C8 0.000 0.000 0.000
C9 -0.190 0.018 0.265
H10 0.000 0.000 0.000
H11 0.000 0.000 0.000
H12 0.000 0.000 0.000
H13 0.000 0.000 0.000
H14 0.000 0.000 0.000
H15 0.000 0.000 0.000
H16 0.000 0.000 0.000
H17 0.000 0.000 0.000
H18 0.000 0.000 0.000
H19 0.000 0.000 0.000
H20 0.000 0.000 0.000
H21 0.000 0.000 0.000
H22 0.000 0.000 0.000
H23 0.000 0.000 0.000
H24 0.000 0.000 0.000

Forces:
C1 -46 -7 -7
C2 6 -27 38
O3 11 -3 2
C4 3 56 -81
O5 -15 -15 61
C6 66 154 -68
P7 -840 -666 969
C8 -546 -920 349
C9 4206 -1039 -5775
H10 3 7 8
H11 23 13 -8
H12 9 -4 -4
H13 0 9 -10
H14 -9 4 -3
H15 11 0 19
H16 28 -11 -34
H17 -6 -21 6
H18 45 22 42
H19 30 -16 -58
H20 -161 59 173
H21 33 -19 -60
H22 910 701 1735
H23 -2002 76 2730
H24 -1758 1646 -23

Work:
C1 0
C2 0
O3 0
C4 0
O5 0
C6 0
P7 0
C8 0
C9 1174
H10 0
H11 0
H12 0
H13 0
H14 0
H15 0
H16 0
H17 0
H18 0
H19 0
H20 0
H21 0
H22 0
H23 0
H24 0

Sum of the work: 1174 meV. Energy above the relaxed shape: 1592 meV

**O=C1N[C@@H](C(F)F)[C@H]1CF**

Positions:
O1 1.657 -1.716 -1.826
C2 0.997 -0.724 -1.313
N3 -0.329 -0.190 -1.658
C4 -0.458 0.816 -0.415
C5 -1.502 0.586 0.430
F6 -1.370 1.260 1.357
F7 -2.612 1.046 -0.254
C8 0.929 0.079 -0.027
C9 1.156 -0.570 1.222
F10 0.203 -1.661 1.479
H11 -1.012 -0.382 -2.414
H12 -0.458 1.776 -0.950
H13 -1.712 -0.466 0.689
H14 1.745 0.974 -0.252
H15 2.158 -0.946 1.361
H16 1.032 0.126 2.181

Displacements:
O1 0.064 -0.157 -0.027
C2 0.120 0.024 -0.030
N3 0.033 0.059 -0.062
C4 -0.038 0.110 0.082
C5 0.097 0.078 0.012
F6 0.073 -0.043 -0.152
F7 0.111 0.123 -0.028
C8 -0.037 -0.087 0.016
C9 0.026 -0.052 -0.064
F10 -0.007 -0.109 0.071
H11 -0.088 -0.040 0.012
H12 -0.053 0.024 -0.144
H13 0.034 0.051 -0.057
H14 -0.007 0.062 -0.095
H15 0.032 0.008 0.008
H16 0.065 -0.042 0.066

Forces:
O1 -2589 5153 2482
C2 -2402 -4131 -2546
N3 1273 -186 926
C4 6475 -3592 -7431
C5 -5386 -7995 -7321
F6 1196 8095 12435
F7 -1343 -83 -538
C8 2298 5044 -2655
C9 -921 -335 5177
F10 1418 1505 -738
H11 929 208 659
H12 309 106 1295
H13 176 144 -332
H14 -1483 -2218 1275
H15 104 -570 -484
H16 -54 -1143 -2202

Work:
O1 521
C2 156
N3 13
C4 625
C5 617
F6 1075
F7 72
C8 283
C9 169
F10 113
H11 41
H12 100
H13 -16
H14 124
H15 3
H16 50

Sum of the work: 3947 meV. Energy above the relaxed shape: 3714 meV

**CN=C(C)C**

Positions:
C1 -1.177 -1.406 -0.722
N2 -1.121 -0.018 -0.503
C3 -0.056 0.473 0.093
C4 1.183 -0.428 0.439
C5 0.046 1.924 0.372
H6 -2.100 -1.640 -1.273
H7 -0.386 -1.777 -1.401
H8 -1.153 -1.995 0.127
H9 1.606 -0.818 -0.496
H10 1.919 0.160 0.930
H11 0.868 -1.268 1.044
H12 0.920 2.368 -0.120
H13 0.217 2.072 1.431
H14 -0.866 2.424 0.072

Displacements:
C1 -0.006 0.021 0.031
N2 -0.013 -0.015 -0.043
C3 -0.018 0.031 0.023
C4 0.022 -0.020 0.030
C5 -0.013 0.019 -0.005
H6 0.004 0.003 -0.010
H7 -0.041 -0.026 -0.009
H8 -0.016 0.028 -0.035
H9 0.002 0.005 0.001
H10 -0.002 -0.010 0.001
H11 -0.006 -0.017 0.005
H12 0.013 0.023 0.030
H13 -0.017 0.014 -0.012
H14 -0.011 0.015 -0.010

Forces:
C1 -376 -576 -3122
N2 1862 2525 1691
C3 -595 -2272 -1262
C4 -1641 656 -1026
C5 209 129 -29
H6 142 66 354
H7 46 222 310
H8 84 -1084 1985
H9 -116 53 216
H10 644 332 533
H11 69 -140 188
H12 -219 -117 -96
H13 -67 80 330
H14 -44 125 -70

Work:
C1 53
N2 67
C3 44
C4 40
C5 0
H6 1
H7 5
H8 51
H9 0
H10 2
H11 -1
H12 4
H13 1
H14 -2

Sum of the work: 266 meV. Energy above the relaxed shape: 264 meV